Electron affinities of radicals (computed, isolated molecules, 298.15 K, machine-learned potential, ±0.4 kcal/mol)

radical	anion	electron affinity (kcal/mol)
CN=C([S])CCN	CN=C([S-])CCN	63.9
CN=CCB([O])O	CN=CCB([O-])O	71.0